Reaction enthalpies from bond strengths (computed, isolated molecules, 298.15 K, bond dissociation enthalpies in kcal/mol, ±0.6 kcal/mol)

COC(=O)C(O)C(=O)OCNC(C)=O + Cl → COC(=O)C(O)Cl + CC(=O)NCOC=O; broken C-C in COC(=O)C(O)C(=O)OCNC(C)=O 76.3, Cl-H in Cl 103.0; formed C-Cl in COC(=O)C(O)Cl 69.5, C-H in CC(=O)NCOC=O 99.4; ΔH 179.3 - 168.9 = 10.4 kcal/mol